Calculated bonds broken and formed (isolated molecules, 298.15 K, bond dissociation enthalpies in kJ/mol, ±2 kJ/mol)

CC(=O)NC(C)COC(C)=O + chlorine, ClCl -> CC(=O)OCl + CC(=O)NC(C)CCl: ΔH 66.0 kJ/mol
  broken: O-C in CC(=O)NC(C)COC(C)=O 381.3, Cl-Cl in chlorine, ClCl 242.0
  formed: O-Cl in CC(=O)OCl 196.7, C-Cl in CC(=O)NC(C)CCl 360.6

COC(Nc1ccncc1)C(=O)O + chlorine, ClCl -> COC(Nc1ccncc1Cl)C(=O)O + hydrogen chloride, Cl: ΔH -117.9 kJ/mol
  broken: C-H in COC(Nc1ccncc1)C(=O)O 477.3, Cl-Cl in chlorine, ClCl 242.0
  formed: C-Cl in COC(Nc1ccncc1Cl)C(=O)O 406.1, H-Cl in hydrogen chloride, Cl 431.1

c1nn[nH]c1C1CO1 + hydrogen sulfide, S -> mercaptooxirane, SC1CO1 + c1c[nH]nn1: ΔH 35.5 kJ/mol
  broken: C-C in c1nn[nH]c1C1CO1 493.7, S-H in hydrogen sulfide, S 380.5
  formed: C-S in mercaptooxirane, SC1CO1 330.7, C-H in c1c[nH]nn1 508.0

C=C=CCC(F)F + chloromethane, CCl -> fluoromethane, CF + C=C=CCC(F)Cl: ΔH 40.2 kJ/mol
  broken: F-C in C=C=CCC(F)F 509.1, C-Cl in chloromethane, CCl 349.7
  formed: F-C in fluoromethane, CF 461.5, C-Cl in C=C=CCC(F)Cl 357.1

CSc1cccc(C(=O)NCCl)c1 + hydrogen fluoride, F -> O=C(NCCl)c1cccc(F)c1 + methanethiol, CS: ΔH 46.2 kJ/mol
  broken: C-S in CSc1cccc(C(=O)NCCl)c1 364.6, F-H in hydrogen fluoride, F 570.3
  formed: C-F in O=C(NCCl)c1cccc(F)c1 528.4, S-H in methanethiol, CS 360.3